Calculated positions (Å) and forces (kcal/mol/Å, ±0.2), one bond to hydrogen stretched or pressed. Atoms in the order of the SMILES, hydrogens last

molecule,bond,relaxed length (Å),length (Å),"force on H, away from its neighbour (kcal/mol/Å)",energy above the relaxed shape (kcal/mol)
CC(=O)C[C@@H](Br)CCc1ccc(C#N)cc1,C15–H29,1.080,1.190,-65.2,3.9

# CC(=O)C[C@@H](Br)CCc1ccc(C#N)cc1

atom x y z Fx Fy Fz
C1 2.657 -0.998 -3.367 1.1 -0.1 0.1
C2 1.754 -0.613 -2.226 -0.1 0.2 -0.2
O3 1.382 -1.416 -1.399 -0.1 0.0 0.2
C4 1.348 0.850 -2.165 0.0 -0.5 0.2
C5 0.336 1.132 -1.074 -0.1 0.5 0.5
Br6 0.219 3.078 -0.837 -0.1 -0.1 0.1
C7 -1.039 0.567 -1.366 0.1 -0.4 -0.2
C8 -2.044 0.735 -0.225 -0.1 -0.4 -0.6
C9 -1.527 0.198 1.082 0.5 0.1 1.2
C10 -1.304 1.050 2.162 -0.3 0.7 -0.1
C11 -0.797 0.569 3.362 -0.1 -0.8 -1.2
C12 -0.500 -0.788 3.487 0.7 -1.8 1.3
C13 0.030 -1.293 4.721 0.3 -0.3 0.7
N14 0.458 -1.700 5.718 -0.4 0.3 -0.8
C15 -0.714 -1.654 2.412 13.3 -59.0 6.0
C16 -1.223 -1.159 1.224 0.1 -1.9 -0.7
H17 2.967 -2.033 -3.258 -0.2 0.4 -0.1
H18 2.128 -0.869 -4.311 -0.2 0.0 -0.2
H19 3.531 -0.346 -3.395 -0.5 -0.3 0.0
H20 2.259 1.429 -1.999 0.0 0.1 -0.2
H21 0.966 1.160 -3.141 0.0 0.0 -0.1
H22 0.704 0.769 -0.118 0.1 0.1 -0.2
H23 -0.899 -0.497 -1.568 0.0 0.0 0.1
H24 -1.433 1.027 -2.275 -0.1 0.0 0.0
H25 -2.964 0.215 -0.498 0.1 0.1 0.0
H26 -2.293 1.789 -0.109 0.0 0.3 0.2
H27 -1.524 2.105 2.060 0.2 -0.5 0.0
H28 -0.627 1.234 4.195 0.1 0.1 0.4
H29 -0.452 -2.809 2.526 -14.3 63.3 -6.1
H30 -1.374 -1.833 0.392 -0.1 0.0 -0.3